Effects of one substituent (computed, gas phase, 298.15 K, machine-learned potential, ±3 kJ/mol):

Bond dissociation enthalpy:

substituent,molecule,product,bond dissociation enthalpy (kJ/mol)
dimethylamino,CN(C)c1ccc2nc([N+](=O)[O-])[nH]c2c1,CN(C)c1ccc2c(c1)[N]C([N+](=O)[O-])=N2 + [H],379.8
phenyl,O=[N+]([O-])c1nc2ccc(-c3ccccc3)cc2[nH]1,O=[N+]([O-])C1=Nc2ccc(-c3ccccc3)cc2[N]1 + [H],419.7
isopropyl,CC(C)c1ccc2nc([N+](=O)[O-])[nH]c2c1,CC(C)c1ccc2c(c1)[N]C([N+](=O)[O-])=N2 + [H],424.4
aminomethyl,NCc1ccc2nc([N+](=O)[O-])[nH]c2c1,NCc1ccc2c(c1)[N]C([N+](=O)[O-])=N2 + [H],426.0
H,O=[N+]([O-])c1nc2ccccc2[nH]1,O=[N+]([O-])C1=Nc2ccccc2[N]1 + [H],432.6
acetyl,CC(=O)c1ccc2nc([N+](=O)[O-])[nH]c2c1,CC(=O)c1ccc2c(c1)[N]C([N+](=O)[O-])=N2 + [H],435.3
acetoxy,CC(=O)Oc1ccc2nc([N+](=O)[O-])[nH]c2c1,CC(=O)Oc1ccc2c(c1)[N]C([N+](=O)[O-])=N2 + [H],436.3
bromo,O=[N+]([O-])c1nc2ccc(Br)cc2[nH]1,O=[N+]([O-])C1=Nc2ccc(Br)cc2[N]1 + [H],438.4

substituent,molecule,product,bond dissociation enthalpy (kJ/mol)
4-methylphenyl,Cc1ccc(CC(=O)N(C)CCC#N)cc1,Cc1ccc([CH]C(=O)N(C)CCC#N)cc1 + [H],358.8
4-nitrophenyl,CN(CCC#N)C(=O)Cc1ccc([N+](=O)[O-])cc1,CN(CCC#N)C(=O)[CH]c1ccc([N+](=O)[O-])cc1 + [H],359.8
cyclopropyl,CN(CCC#N)C(=O)CC1CC1,CN(CCC#N)C(=O)[CH]C1CC1 + [H],377.9
acetoxy,CC(=O)OCC(=O)N(C)CCC#N,CC(=O)O[CH]C(=O)N(C)CCC#N + [H],391.4
2-oxopropyl,CC(=O)CCC(=O)N(C)CCC#N,CC(=O)C[CH]C(=O)N(C)CCC#N + [H],403.9
H,CC(=O)N(C)CCC#N,[CH2]C(=O)N(C)CCC#N + [H],413.8

Oxime formation with NO:

substituent,molecule,product,reaction enthalpy (kJ/mol)
carbamoyl,NC(=O)CC(=O)Cc1ccc(Cl)cc1,NC(=O)CC(Cc1ccc(Cl)cc1)=NO + O,-52.8
oxiranyl,O=C(Cc1ccc(Cl)cc1)CC1CO1,ON=C(Cc1ccc(Cl)cc1)CC1CO1 + O,-49.5
dimethylphosphino,CP(C)CC(=O)Cc1ccc(Cl)cc1,CP(C)CC(Cc1ccc(Cl)cc1)=NO + O,-48.7
H,CC(=O)Cc1ccc(Cl)cc1,CC(Cc1ccc(Cl)cc1)=NO + O,-48.4
trimethylsilyl,C[Si](C)(C)CC(=O)Cc1ccc(Cl)cc1,C[Si](C)(C)CC(Cc1ccc(Cl)cc1)=NO + O,-46.7
acetoxy,CC(=O)OCC(=O)Cc1ccc(Cl)cc1,CC(=O)OCC(Cc1ccc(Cl)cc1)=NO + O,-46.3
hydroxy,O=C(CO)Cc1ccc(Cl)cc1,OCC(Cc1ccc(Cl)cc1)=NO + O,-40.7